Electron affinities of radicals, computed (isolated molecules, 298.15 K, machine-learned potential, ±0.03 eV)

| radical | anion | electron affinity (eV) |
| --- | --- | --- |
| CC(C)(C)c1ccc2ccc(C[NH])cc2n1 | CC(C)(C)c1ccc2ccc(C[NH-])cc2n1 | 1.267 |
| CCOC(=CC12CCCCC1CCO2)c1cc(C([NH])=O)ccn1 | CCOC(=CC12CCCCC1CCO2)c1cc(C([NH-])=O)ccn1 | 3.293 |